Proton affinities, computed (gas phase, 298.15 K, from a machine-learned potential, ±2 kJ/mol)

**O=P(O)(O)OP(=O)(O)OCc1ccncc1**

| ion formed | atom | proton affinity (kJ/mol) |
| --- | --- | --- |
| O=P(O)(O)OP(=O)(O)OCc1cc[nH+]cc1 | N | 949.2 |
| O=P(O)(OCc1ccncc1)OP(O)(O)=[OH+] | O | 861.1 |
| O=P(O)(O)OP(O)(=[OH+])OCc1ccncc1 | O | 858.3 |
| O=P(O)(O)[OH+]P(=O)(O)OCc1ccncc1 | O | 718.4 |

**O=C(NCBr)c1cccc([N+](=O)[O-])c1**

| ion formed | atom | proton affinity (kJ/mol) |
| --- | --- | --- |
| O=[N+]([O-])c1cccc(C(=[OH+])NCBr)c1 | O | 847.2 |

**SC1CCN(C2CC2)C1**

| ion formed | atom | proton affinity (kJ/mol) |
| --- | --- | --- |
| SC1CC[NH+](C2CC2)C1 | N | 962.9 |

**C=C(C=CC(C)=O)CCl**

| ion formed | atom | proton affinity (kJ/mol) |
| --- | --- | --- |
| C=C(C=CC(C)=[OH+])CCl | O | 864.5 |

**Cc1c[nH]c2cc(S)ccc12**

| ion formed | atom | proton affinity (kJ/mol) |
| --- | --- | --- |
| Cc1c[nH]c2cc([SH2+])ccc12 | S | 824.9 |

**CS(=O)(=O)OC=CCc1ccccc1**

| ion formed | atom | proton affinity (kJ/mol) |
| --- | --- | --- |
| CS(=O)(=[OH+])OC=CCc1ccccc1 | O | 820.7 |
| CS(=O)(=O)[OH+]C=CCc1ccccc1 | O | 770.9 |